Heats of reaction (calculated, gas phase, 298.15 K, ±0.6 kcal/mol):

{"reaction": "Clc1nonc1Br + hydrogen chloride (Cl) -> Clc1nonc1Cl + hydrogen bromide (Br)", "heat_of_reaction_kcal_per_mol": 1.3}
{"reaction": "O=CC(O)C(O)Br + methanol (CO) -> COC(O)C(O)C(O)Br", "heat_of_reaction_kcal_per_mol": -15.9}
{"reaction": "C=CCCN=C(C)OC + hydrogen ([H][H]) -> C=CCCNC(C)OC", "heat_of_reaction_kcal_per_mol": -12.1}